## Calculated conformers (isolated molecules, atoms numbered as in the SMILES, hydrogens last, ±0.4 kJ/mol)

### NN[C@H]1N[C@](O)(C(=O)O)CCCO1

| conformer | shape | relative energy (kJ/mol) |
| --- | --- | --- |
| 1 | H14-N1-N2-C3 29°; N1-N2-C3-N4 -174°; N4-C5-O6-H19 -74°; N4-C5-C7-O8 51°; C5-C7-O9-H20 -177° | 0.0 |
| 2 | H14-N1-N2-C3 171°; N1-N2-C3-N4 171°; N4-C5-O6-H19 -145°; N4-C5-C7-O8 158°; C5-C7-O9-H20 11°; hydrogen bond O6-H···O8 2.16 Å; hydrogen bond O9-H···N4 1.94 Å | 0.7 |
| 3 | H14-N1-N2-C3 33°; N1-N2-C3-N4 -55°; N4-C5-O6-H19 -9°; N4-C5-C7-O8 -45°; C5-C7-O9-H20 -9°; hydrogen bond N4-H···O8 2.23 Å; hydrogen bond O9-H···O6 1.91 Å | 2.1 |
| 4 | H14-N1-N2-C3 82°; N1-N2-C3-N4 -78°; N4-C5-O6-H19 24°; N4-C5-C7-O8 -68°; C5-C7-O9-H20 3°; hydrogen bond O9-H···O6 1.88 Å | 5.5 |
| 5 | H14-N1-N2-C3 83°; N1-N2-C3-N4 -62°; N4-C5-O6-H19 -66°; N4-C5-C7-O8 -87°; C5-C7-O9-H20 -174° | 6.6 |

### NN[C@H]1N[C@@](O)(C(=O)O)CCCO1

| conformer | shape | relative energy (kJ/mol) |
| --- | --- | --- |
| 1 | H14-N1-N2-C3 -85°; N1-N2-C3-N4 -176°; N4-C5-O6-H19 148°; N4-C5-C7-O8 -160°; C5-C7-O9-H20 -9°; hydrogen bond O6-H···O8 2.21 Å; hydrogen bond O9-H···N4 1.94 Å | 0.0 |
| 2 | H14-N1-N2-C3 -155°; N1-N2-C3-N4 66°; N4-C5-O6-H19 144°; N4-C5-C7-O8 -157°; C5-C7-O9-H20 -9°; hydrogen bond O6-H···O8 2.16 Å; hydrogen bond O9-H···N4 1.92 Å | 11.3 |
| 3 | H14-N1-N2-C3 87°; N1-N2-C3-N4 -71°; N4-C5-O6-H19 79°; N4-C5-C7-O8 -86°; C5-C7-O9-H20 -177°; hydrogen bond O6-H···O8 2.19 Å | 12.8 |
| 4 | H14-N1-N2-C3 61°; N1-N2-C3-N4 170°; N4-C5-O6-H19 28°; N4-C5-C7-O8 39°; C5-C7-O9-H20 9°; hydrogen bond O9-H···O6 1.95 Å | 12.8 |
| 5 | H14-N1-N2-C3 -82°; N1-N2-C3-N4 59°; N4-C5-O6-H19 24°; N4-C5-C7-O8 47°; C5-C7-O9-H20 6°; hydrogen bond O9-H···O6 1.95 Å | 16.1 |

### NN[C@H]1N[C@]23CCCCC[C@H]2CSC[C@@H]3C[C@H]1Cc1ccnnn1

| conformer | shape | relative energy (kJ/mol) |
| --- | --- | --- |
| 1 | H25-N1-N2-C3 36°; N1-N2-C3-N4 60°; C16-C17-C18-C19 -178°; C17-C18-C19-C20 80°; N2 on C3 axial; C6 on C5 axial; C11 on C5 equatorial; C14 on C15 axial; C18 on C17 equatorial; N4 on C5 axial; C6 on C5 equatorial; C10 on C11 axial; C16 on C15 equatorial | 0.0 |
| 2 | H25-N1-N2-C3 -86°; N1-N2-C3-N4 63°; C16-C17-C18-C19 179°; C17-C18-C19-C20 -127°; N2 on C3 axial; C6 on C5 axial; C11 on C5 equatorial; C14 on C15 axial; C18 on C17 equatorial; N4 on C5 axial; C6 on C5 equatorial; C10 on C11 axial; C16 on C15 equatorial | 6.2 |
| 3 | H25-N1-N2-C3 86°; N1-N2-C3-N4 -41°; C16-C17-C18-C19 46°; C17-C18-C19-C20 93°; N2 on C3 equatorial; C6 on C5 equatorial; C11 on C5 axial; C14 on C15 equatorial; C18 on C17 axial; N4 on C5 equatorial; C6 on C5 axial; C10 on C11 equatorial; C16 on C15 axial | 14.5 |
| 4 | H25-N1-N2-C3 -85°; N1-N2-C3-N4 168°; C16-C17-C18-C19 36°; C17-C18-C19-C20 -96°; hydrogen bond N4-H···N24 2.23 Å | 23.9 |
| 5 | H25-N1-N2-C3 32°; N1-N2-C3-N4 67°; C16-C17-C18-C19 47°; C17-C18-C19-C20 -80°; N2 on C3 axial; C6 on C5 axial; C11 on C5 equatorial; C14 on C15 axial; C18 on C17 equatorial; N4 on C5 axial; C6 on C5 equatorial; C10 on C11 axial; C16 on C15 equatorial; hydrogen bond N2-H···N24 2.11 Å | 29.3 |

### NN[C@H]1N[C@]23CCCCC[C@@H]2CSC[C@H]3C[C@H]1Cc1ccnnn1

| conformer | shape | relative energy (kJ/mol) |
| --- | --- | --- |
| 1 | H25-N1-N2-C3 86°; N1-N2-C3-N4 58°; C16-C17-C18-C19 -179°; C17-C18-C19-C20 -116° | 0.0 |
| 2 | H25-N1-N2-C3 -30°; N1-N2-C3-N4 60°; C16-C17-C18-C19 58°; C17-C18-C19-C20 -103° | 16.5 |
| 3 | H25-N1-N2-C3 160°; N1-N2-C3-N4 172°; C16-C17-C18-C19 -55°; C17-C18-C19-C20 -77° | 20.5 |
| 4 | H25-N1-N2-C3 -27°; N1-N2-C3-N4 58°; C16-C17-C18-C19 -53°; C17-C18-C19-C20 -78° | 21.2 |
| 5 | H25-N1-N2-C3 -82°; N1-N2-C3-N4 71°; C16-C17-C18-C19 -56°; C17-C18-C19-C20 -81° | 23.4 |